A relaxed molecule, calculated positions (Å). Atoms in no particular order

atom,x (Å),y (Å),z (Å)
C1,-0.78,-0.56,-0.13
C2,3.63,-0.88,1.10
C3,-2.24,-0.37,-0.42
C4,1.23,-0.50,0.74
N5,-0.03,-1.26,-0.94
H6,-2.42,1.24,-2.47
H7,4.52,-0.72,1.69
H8,3.71,-1.49,0.21
H9,-2.48,-0.85,-1.37
C10,2.47,-0.34,1.47
O11,-2.60,0.99,-0.42
C12,-2.06,1.68,-1.54
C13,-0.03,-0.05,0.96
H14,-2.39,2.71,-1.46
H15,-2.83,-0.84,0.37
H16,-0.97,1.64,-1.53
H17,-0.38,0.57,1.77
O18,1.25,-1.23,-0.40
H19,2.40,0.27,2.36

Bonds of each atom but hydrogen, with their lengths:
C1: C3 1.50, N5 1.31, C13 1.42
C2: H7 1.08, H8 1.08, C10 1.33
C3: C1 1.50, H9 1.09, O11 1.41, H15 1.09
C4: C10 1.45, C13 1.36, O18 1.35
N5: C1 1.31, O18 1.39
C10: C2 1.33, C4 1.45, H19 1.08
O11: C3 1.41, C12 1.42
C12: H6 1.09, O11 1.42, H14 1.08, H16 1.09
C13: C1 1.42, C4 1.36, H17 1.08
O18: C4 1.35, N5 1.39

Double bond: C2=C10
Aromatic bonds: C1:N5, C1:C13, C4:C13, C4:O18, N5:O18

SMILES: C=Cc1cc(COC)no1

Atoms in the order of the SMILES: C2, C10, C4, C13, C1, C3, O11, C12, N5, O18